Conformers, calculated (isolated molecules, atoms numbered as in the SMILES, hydrogens last, from a machine-learned potential, ±0.4 kJ/mol)

CP(C)[C@@]1(S)CC[C@@](F)(S)O[C@@]1(O)S(C)(=O)=O

conformer: shape | energy above the lowest (kJ/mol)
- 1: C1-P2-C4-S5 -64°; P2-C4-S5-H24 -68°; C7-C8-S10-H29 -67°; O11-C12-O13-H30 -161°; O11-C12-S14-C15 -62°; P2 on C4 axial; S5 on C4 equatorial; F9 on C8 axial; S10 on C8 equatorial; O13 on C12 axial; S14 on C12 equatorial | 0.0
- 2: C1-P2-C4-S5 -172°; P2-C4-S5-H24 -57°; C7-C8-S10-H29 -67°; O11-C12-O13-H30 -154°; O11-C12-S14-C15 -65° | 5.9
- 3: C1-P2-C4-S5 -179°; P2-C4-S5-H24 -57°; C7-C8-S10-H29 66°; O11-C12-O13-H30 -162°; O11-C12-S14-C15 -64°; P2 on C4 axial; S5 on C4 equatorial; F9 on C8 axial; S10 on C8 equatorial; O13 on C12 axial; S14 on C12 equatorial | 8.1
- 4: C1-P2-C4-S5 25°; P2-C4-S5-H24 168°; C7-C8-S10-H29 62°; O11-C12-O13-H30 71°; O11-C12-S14-C15 29°; P2 on C4 axial; S5 on C4 equatorial; F9 on C8 axial; S10 on C8 equatorial; O13 on C12 axial; S14 on C12 equatorial; hydrogen bond O13-H···O16 2.00 Å | 8.5

CP(C)[C@@]1(S)CC[C@](F)(S)O[C@@]1(O)S(C)(=O)=O

- 1: C1-P2-C4-S5 -71°; P2-C4-S5-H24 -57°; C7-C8-S10-H29 -65°; O11-C12-O13-H30 -155°; O11-C12-S14-C15 -64° | 0.0
- 2: C1-P2-C4-S5 -76°; P2-C4-S5-H24 -55°; C7-C8-S10-H29 74°; O11-C12-O13-H30 -159°; O11-C12-S14-C15 -63°; P2 on C4 axial; S5 on C4 equatorial; F9 on C8 equatorial; S10 on C8 axial; O13 on C12 axial; S14 on C12 equatorial | 2.5
- 3: C1-P2-C4-S5 -56°; P2-C4-S5-H24 -55°; C7-C8-S10-H29 -70°; O11-C12-O13-H30 163°; O11-C12-S14-C15 -38°; P2 on C4 equatorial; S5 on C4 axial; F9 on C8 axial; S10 on C8 equatorial; O13 on C12 equatorial; S14 on C12 axial; hydrogen bond O13-H···O17 2.17 Å | 3.9
- 4: C1-P2-C4-S5 -56°; P2-C4-S5-H24 -52°; C7-C8-S10-H29 61°; O11-C12-O13-H30 163°; O11-C12-S14-C15 -37°; P2 on C4 equatorial; S5 on C4 axial; F9 on C8 axial; S10 on C8 equatorial; O13 on C12 equatorial; S14 on C12 axial; hydrogen bond O13-H···O16 2.16 Å | 5.1
- 5: C1-P2-C4-S5 -174°; P2-C4-S5-H24 -179°; C7-C8-S10-H29 -178°; O11-C12-O13-H30 60°; O11-C12-S14-C15 171°; hydrogen bond O13-H···O17 2.10 Å | 10.5

CP(C)[C@@]1(S)CC[C@](F)(S)O[C@]1(O)S(C)(=O)=O

- 1: C1-P2-C4-S5 -67°; P2-C4-S5-H24 -76°; C7-C8-S10-H29 -66°; O11-C12-O13-H30 175°; O11-C12-S14-C15 49°; P2 on C4 equatorial; S5 on C4 axial; F9 on C8 axial; S10 on C8 equatorial; O13 on C12 axial; S14 on C12 equatorial | 0.0
- 2: C1-P2-C4-S5 -66°; P2-C4-S5-H24 -77°; C7-C8-S10-H29 171°; O11-C12-O13-H30 175°; O11-C12-S14-C15 48°; P2 on C4 equatorial; S5 on C4 axial; F9 on C8 axial; S10 on C8 equatorial; O13 on C12 axial; S14 on C12 equatorial | 1.3
- 3: C1-P2-C4-S5 28°; P2-C4-S5-H24 79°; C7-C8-S10-H29 172°; O11-C12-O13-H30 173°; O11-C12-S14-C15 50°; P2 on C4 equatorial; S5 on C4 axial; F9 on C8 axial; S10 on C8 equatorial; O13 on C12 axial; S14 on C12 equatorial | 11.7
- 4: C1-P2-C4-S5 33°; P2-C4-S5-H24 164°; C7-C8-S10-H29 -155°; O11-C12-O13-H30 -28°; O11-C12-S14-C15 144°; P2 on C4 axial; S5 on C4 equatorial; F9 on C8 equatorial; S10 on C8 axial; O13 on C12 equatorial; S14 on C12 axial | 17.5

CP(C)C1(S)CCCCC1

- 1: C1-P2-C4-S5 52°; P2-C4-S5-H17 72°; P2 on C4 equatorial; S5 on C4 axial | 0.0
- 2: C1-P2-C4-S5 176°; P2-C4-S5-H17 45°; P2 on C4 equatorial; S5 on C4 axial | 0.8
- 3: C1-P2-C4-S5 -54°; P2-C4-S5-H17 -73°; P2 on C4 axial; S5 on C4 equatorial | 3.0
- 4: C1-P2-C4-S5 -67°; P2-C4-S5-H17 73°; P2 on C4 equatorial; S5 on C4 axial | 5.8
- 5: C1-P2-C4-S5 178°; P2-C4-S5-H17 -52°; P2 on C4 axial; S5 on C4 equatorial | 17.9